Heats of reaction (calculated, isolated molecules, 298.15 K, from a machine-learned potential, ±3 kJ/mol)

reaction: reaction enthalpy (kJ/mol); Gibbs energy of reaction (kJ/mol); log10 K
CC1CNCC2CCC12 + chlorine (ClCl) → CC1C(Cl)NCC2CCC21 + hydrogen chloride (Cl): -143; -143; 25.0
CC1CNCC2CCC12 + hydrogen ([H][H]) → CCC1CCNCC1C: -143; -114; 19.9
CC1CNCC2CCC12 + chlorine (ClCl) → CC1(Cl)CNCC2CCC21 + hydrogen chloride (Cl): -144; -141; 24.7
CC1CNCC2CCC12 + hydrogen ([H][H]) → CC1CNCC(C)C1C: -151; -121; 21.2